Electron affinities of radicals, computed (isolated molecules, 298.15 K, ±0.02 eV)

| radical | anion | electron affinity (eV) |
| --- | --- | --- |
| O=C[CH]c1cccs1 | O=C[CH-]c1cccs1 | 2.091 |
| [C]#CC(=S)CC(=O)OC | [C-]#CC(=S)CC(=O)OC | 3.864 |
| C#CC(=S)[CH]C(=O)OC | C#CC(=S)[CH-]C(=O)OC | 3.051 |
| [C]#CC(=S)CCCl | [C-]#CC(=S)CCCl | 3.892 |
| [C]#CCC(=S)C(C)=O | [C-]#CCC(=S)C(C)=O | 3.563 |
| C#CCC(=S)C([CH2])=O | C#CCC(=S)C([CH2-])=O | 2.486 |
| [C]#CCC(=S)CC(F)F | [C-]#CCC(=S)CC(F)F | 3.613 |
| [C]#CCC(=S)CCOC | [C-]#CCC(=S)CCOC | 3.433 |
| [C]#CCC(=S)CS | [C-]#CCC(=S)CS | 3.609 |
| C#CCC(=S)C[S] | C#CCC(=S)C[S-] | 2.720 |
| [C]#CCC(=S)CS(C)=O | [C-]#CCC(=S)CS(C)=O | 3.605 |
| C#CCC(=S)[CH]S(C)=O | C#CCC(=S)[CH-]S(C)=O | 3.016 |
| [C]#CCC(C)=S | [C-]#CCC(C)=S | 3.314 |
| [C]#CCCC(=S)CC | [C-]#CCCC(=S)CC | 3.270 |